Calculated heats of reaction (gas phase, 298.15 K, ±0.5 to 1 kcal/mol)

reaction	type	ΔH (kcal/mol)	Gibbs energy of reaction (kcal/mol)
O=C(CCc1ccccc1)CO[N+](=O)[O-] + [H][H] -> O=[N+]([O-])OCC(O)CCc1ccccc1	hydrogenation of the C=O bond	-16.4	-8.4
O=C(CCl)c1cccc(-c2ccccc2)c1 + C#N -> N#CC(O)(CCl)c1cccc(-c2ccccc2)c1	addition of hydrogen cyanide to the carbonyl group	-10.6	0.9
COc1cocc1C(N)=O + ClCl -> NC(=O)c1cocc1OCCl + Cl	chlorination of a saturated carbon	-28.9	-28.3
CS(=O)(=O)C1CCN(Cc2ccccc2)C1 + O[N+](=O)[O-] -> CS(=O)(=O)C1CCN(Cc2cccc([N+](=O)[O-])c2)C1 + O	nitration of the aromatic ring with nitric acid	-30.5	-28.7
NC(=O)CPO + C -> CC(N)=O + CPO	exchange of groups with methane	6.6	2.6
NC(=O)COC(=O)CCO + O -> NC(=O)CO + O=C(O)CCO	hydrolysis of the C(=O)-O bond	1.9	-0.8